Bond dissociation enthalpies (computed, gas phase, 298.15 K, ±0.4 kcal/mol)

C=C(C)C(C)=O

| bond | radicals formed | bond dissociation enthalpy (kcal/mol) |
| --- | --- | --- |
| C-H | [CH]=C(C)C(C)=O + [H] | 111.1 |
| C-C | C=[C]C(C)=O + [CH3] | 100.5 |
| C-H | [CH2]C(=O)C(=C)C + [H] | 96.8 |
| C-C | C=[C]C + C[C]=O | 93.5 |
| C-H | [CH2]C(=C)C(C)=O + [H] | 89.9 |
| C-C | C=C(C)[C]=O + [CH3] | 84.4 |

CCC(C)c1cccs1

| bond | radicals formed | bond dissociation enthalpy (kcal/mol) |
| --- | --- | --- |
| C-H | CCC(C)c1cc[c]s1 + [H] | 117.4 |
| C-H | CCC(C)c1[c]ccs1 + [H] | 115.3 |
| C-H | CCC(C)c1c[c]cs1 + [H] | 115.2 |
| C-C | C[CH]CC + [c]1cccs1 | 107.1 |
| C-H | [CH2]C(CC)c1cccs1 + [H] | 101.9 |
| C-H | [CH2]CC(C)c1cccs1 + [H] | 101.5 |
| C-H | C[CH]C(C)c1cccs1 + [H] | 99.2 |
| C-C | [CH3] + [CH2]C(C)c1cccs1 | 90.5 |
| C-H | CC[C](C)c1cccs1 + [H] | 83.9 |
| C-C | CC[CH]c1cccs1 + [CH3] | 74.7 |
| C-C | [CH2]C + C[CH]c1cccs1 | 73.5 |

BrC1CCN=N1

| bond | radicals formed | bond dissociation enthalpy (kcal/mol) |
| --- | --- | --- |
| C-H | BrC1[CH]CN=N1 + [H] | 96.6 |
| C-H | BrC1C[CH]N=N1 + [H] | 86.2 |
| C-H | Br[C]1CCN=N1 + [H] | 85.4 |
| C-Br | [Br] + [CH]1CCN=N1 | 55.4 |